Geometry (computed, gas phase, Å, at the energy minimum):

24
C6H11N3O4
O -2.0149 2.0891 -2.8817
H 0.1882 0.7540 -2.7577
H -1.5657 -1.6319 0.1141
H -0.7027 -0.7650 -2.4273
C -0.6678 0.3074 -2.2657
N 1.6399 0.6893 1.5852
N -1.8924 0.8782 -2.9141
C -2.3014 -0.8885 -0.1850
N 0.4173 1.2381 -0.3644
H 3.6834 -0.7009 2.1751
H -0.3789 1.1068 1.6037
H -3.1351 -0.8976 0.5076
C 2.8406 -1.3763 2.0482
C -0.6260 0.6752 -0.8078
H 2.6637 -1.9054 2.9819
H 3.0777 -2.1146 1.2863
O 0.5315 -1.2732 1.4392
C 0.5131 1.4348 1.0768
O -1.7286 0.4239 -0.0710
H 0.6871 2.4903 1.2690
O -2.6767 0.0961 -3.4320
C 1.5693 -0.6691 1.6547
H 2.5483 1.1148 1.5574
H -2.6698 -1.0754 -1.1923
SMILES: CO/C(C[N+](=O)[O-])=N\CNC(C)=O